Conformers, calculated (isolated molecules, atoms numbered as in the SMILES, hydrogens last, from a machine-learned potential, ±0.4 kJ/mol)

C=C[C@H](S/C=C\OC)[S@](C)=O

{"conformer": "1", "shape": "C1-C2-C3-S4 -155°; C2-C3-S4-C5 168°; C3-S4-C5-C6 -55°; C5-C6-O7-C8 -175°; C2-C3-S9-C10 47°", "delta_e_kj_per_mol": 0.0}
{"conformer": "2", "shape": "C1-C2-C3-S4 -5°; C2-C3-S4-C5 165°; C3-S4-C5-C6 165°; C5-C6-O7-C8 -171°; C2-C3-S9-C10 57°", "delta_e_kj_per_mol": 0.0}
{"conformer": "3", "shape": "C1-C2-C3-S4 -153°; C2-C3-S4-C5 173°; C3-S4-C5-C6 -49°; C5-C6-O7-C8 171°; C2-C3-S9-C10 45°", "delta_e_kj_per_mol": 0.3}
{"conformer": "4", "shape": "C1-C2-C3-S4 -119°; C2-C3-S4-C5 -52°; C3-S4-C5-C6 143°; C5-C6-O7-C8 -168°; C2-C3-S9-C10 -176°", "delta_e_kj_per_mol": 3.7}

C=C[C@H](S/C=C\OC)[S@@](C)=O

{"conformer": "1", "shape": "C1-C2-C3-S4 -13°; C2-C3-S4-C5 -62°; C3-S4-C5-C6 -96°; C5-C6-O7-C8 173°; C2-C3-S9-C10 -163°", "delta_e_kj_per_mol": 0.0}
{"conformer": "2", "shape": "C1-C2-C3-S4 -11°; C2-C3-S4-C5 -62°; C3-S4-C5-C6 -170°; C5-C6-O7-C8 178°; C2-C3-S9-C10 -160°", "delta_e_kj_per_mol": 0.0}
{"conformer": "3", "shape": "C1-C2-C3-S4 -119°; C2-C3-S4-C5 -54°; C3-S4-C5-C6 148°; C5-C6-O7-C8 -170°; C2-C3-S9-C10 -61°", "delta_e_kj_per_mol": 2.0}
{"conformer": "4", "shape": "C1-C2-C3-S4 -130°; C2-C3-S4-C5 -56°; C3-S4-C5-C6 -92°; C5-C6-O7-C8 168°; C2-C3-S9-C10 -170°", "delta_e_kj_per_mol": 2.3}
{"conformer": "5", "shape": "C1-C2-C3-S4 -117°; C2-C3-S4-C5 178°; C3-S4-C5-C6 -51°; C5-C6-O7-C8 -167°; C2-C3-S9-C10 -71°", "delta_e_kj_per_mol": 3.6}

C=C[C@H](S/C=C/OC)c1ccc(N)cc1

{"conformer": "1", "shape": "C1-C2-C3-S4 -106°; C2-C3-S4-C5 -170°; C3-S4-C5-C6 -110°; C5-C6-O7-C8 -2°; C2-C3-C9-C10 -124°", "delta_e_kj_per_mol": 0.0}
{"conformer": "2", "shape": "C1-C2-C3-S4 5°; C2-C3-S4-C5 -175°; C3-S4-C5-C6 -112°; C5-C6-O7-C8 -2°; C2-C3-C9-C10 55°", "delta_e_kj_per_mol": 2.0}
{"conformer": "3", "shape": "C1-C2-C3-S4 11°; C2-C3-S4-C5 67°; C3-S4-C5-C6 114°; C5-C6-O7-C8 1°; C2-C3-C9-C10 -133°", "delta_e_kj_per_mol": 3.6}
{"conformer": "4", "shape": "C1-C2-C3-S4 130°; C2-C3-S4-C5 172°; C3-S4-C5-C6 89°; C5-C6-O7-C8 168°; C2-C3-C9-C10 62°", "delta_e_kj_per_mol": 6.7}
{"conformer": "5", "shape": "C1-C2-C3-S4 -118°; C2-C3-S4-C5 -71°; C3-S4-C5-C6 -86°; C5-C6-O7-C8 -175°; C2-C3-C9-C10 -163°", "delta_e_kj_per_mol": 9.2}

C=C[C@H](S/C=C\OC)c1ccc(N)cc1

{"conformer": "1", "shape": "C1-C2-C3-S4 -107°; C2-C3-S4-C5 -166°; C3-S4-C5-C6 -44°; C5-C6-O7-C8 167°; C2-C3-C9-C10 -109°", "delta_e_kj_per_mol": 0.0}
{"conformer": "2", "shape": "C1-C2-C3-S4 -114°; C2-C3-S4-C5 60°; C3-S4-C5-C6 157°; C5-C6-O7-C8 -168°; C2-C3-C9-C10 58°", "delta_e_kj_per_mol": 1.0}
{"conformer": "3", "shape": "C1-C2-C3-S4 -115°; C2-C3-S4-C5 60°; C3-S4-C5-C6 162°; C5-C6-O7-C8 -166°; C2-C3-C9-C10 -114°", "delta_e_kj_per_mol": 1.5}
{"conformer": "4", "shape": "C1-C2-C3-S4 127°; C2-C3-S4-C5 173°; C3-S4-C5-C6 -177°; C5-C6-O7-C8 -166°; C2-C3-C9-C10 72°", "delta_e_kj_per_mol": 2.9}
{"conformer": "5", "shape": "C1-C2-C3-S4 -115°; C2-C3-S4-C5 60°; C3-S4-C5-C6 -162°; C5-C6-O7-C8 164°; C2-C3-C9-C10 64°", "delta_e_kj_per_mol": 3.5}